# Reaction energies (computed, gas phase, 298.15 K, machine-learned potential, ±2 kJ/mol)

reaction                                                                      type                                                 heat of reaction (kJ/mol)
CSC(C)CBr + methane (C) ⇌ ethane (CC) + CSCCBr                                exchange of groups with methane                      21
CSC(C)CC(=O)O + chlorine (ClCl) ⇌ CSC(C)(Cl)CC(=O)O + hydrogen chloride (Cl)  chlorination of a saturated carbon                   -125
CSC(C)CC(C)C + methane (C) ⇌ propane (CCC) + CCC(C)SC                         exchange of groups with methane                      19
CSC(C)CC1CC1 + hydrogen peroxide (OO) ⇌ CC(CC1CC1)S(C)=O + water (O)          oxidation of the sulfur atom with hydrogen peroxide  -221